Conformers of CC(C)(C)CSC(=O)CN, calculated (gas phase, atoms numbered as in the SMILES, hydrogens last, ±0.4 kJ/mol):

| conformer | shape | ΔE (kJ/mol) |
| --- | --- | --- |
| 1 | C1-C2-C5-S6 62°; C2-C5-S6-C7 99°; C5-S6-C7-O8 4°; S6-C7-C9-N10 -164°; C7-C9-N10-H24 -51° | 0.00 |
| 2 | C1-C2-C5-S6 61°; C2-C5-S6-C7 -100°; C5-S6-C7-O8 -1°; S6-C7-C9-N10 179°; C7-C9-N10-H24 56° | 0.19 |
| 3 | C1-C2-C5-S6 -179°; C2-C5-S6-C7 -102°; C5-S6-C7-O8 3°; S6-C7-C9-N10 -166°; C7-C9-N10-H24 66° | 0.37 |
| 4 | C1-C2-C5-S6 61°; C2-C5-S6-C7 99°; C5-S6-C7-O8 4°; S6-C7-C9-N10 -154°; C7-C9-N10-H24 -40° | 4.97 |
| 5 | C1-C2-C5-S6 61°; C2-C5-S6-C7 -180°; C5-S6-C7-O8 0°; S6-C7-C9-N10 -180°; C7-C9-N10-H24 -58° | 5.82 |